## Enthalpies of isomers (computed, isolated molecules, 298.15 K, machine-learned potential, ±0.011 eV)

### C7H15N5O3Si

isomer: relative enthalpy (eV)
- C[C@H](n1nnc(NO)n1)[Si@](C)(CO)CC=O: 0.066
- C[C@H](n1nnc(NO)n1)[Si@@](C)(CO)CC=O: 0.000

### C10H16N2O3S

- C=C[C@]1(C(N)=O)OC[C@]2(N)OCCC[C@H]2S1: 0.000
- C=C[C@]1(C(N)=O)OC[C@@]2(N)OCCC[C@H]2S1: 0.136
- C=C[C@]1(C(N)=O)OC[C@@]2(N)OCCC[C@@H]2S1: 0.060
- C=C[C@]1(C(N)=O)OC[C@]2(N)OCCC[C@@H]2S1: 0.180